Calculated reaction enthalpies from bond strengths (gas phase, 298.15 K, bond dissociation enthalpies in kJ/mol, ±2 kJ/mol)

NC(Cl)C(=O)NC[N+](=O)[O-] + BrBr → Br + NC(Cl)(Br)C(=O)NC[N+](=O)[O-]
Broken: H-C in NC(Cl)C(=O)NC[N+](=O)[O-] 345, Br-Br in BrBr 192
Formed: H-Br in Br 365, C-Br in NC(Cl)(Br)C(=O)NC[N+](=O)[O-] 208
ΔH = 537 - 573 = -36 kJ/mol

NC(F)C(=O)NCC(F)(F)F + Br → FC(F)(F)CBr + NC(=O)C(N)F
Broken: C-N in NC(F)C(=O)NCC(F)(F)F 412, Br-H in Br 365
Formed: C-Br in FC(F)(F)CBr 288, N-H in NC(=O)C(N)F 475
ΔH = 777 - 763 = 14 kJ/mol

NC(F)C(=O)NCC=O + N → NCC=O + NC(=O)C(N)F
Broken: C-N in NC(F)C(=O)NCC=O 380, N-H in N 449
Formed: C-N in NCC=O 332, N-H in NC(=O)C(N)F 475
ΔH = 829 - 807 = 22 kJ/mol